Deprotonation enthalpies, computed (gas phase, 298.15 K, from a machine-learned potential, ±2 kJ/mol)

CSCC=CS(C)(=O)=O

ion formed	atom	deprotonation enthalpy (kJ/mol)
[CH2-]S(=O)(=O)C=CCSC	C	1509.5

CC#CC(=C=O)CC(N)=O

ion formed	atom	deprotonation enthalpy (kJ/mol)
CC#CC(=C=O)[CH-]C(N)=O	C	1509.4

CN(C)c1ccc2c(C(C)(C)C)c[nH]c2c1

ion formed	atom	deprotonation enthalpy (kJ/mol)
CN(C)c1ccc2c(C(C)(C)C)c[n-]c2c1	N	1462.4

CS(=O)C(=O)C1CO1

ion formed	atom	deprotonation enthalpy (kJ/mol)
CS(=O)C(=O)[C-]1CO1	C	1484.9
[CH2-]S(=O)C(=O)C1CO1	C	1507.0

CC(=O)OC(=O)C=CC(O)CC(=O)O

ion formed	atom	deprotonation enthalpy (kJ/mol)
CC(=O)OC(=O)C=CC(O)CC(=O)[O-]	O	1366.1
CC(=O)OC(=O)C=CC(O)[CH-]C(=O)O	C	1450.9
[CH2-]C(=O)OC(=O)C=CC(O)CC(=O)O	C	1458.1

CC(S)CCC#N

ion formed	atom	deprotonation enthalpy (kJ/mol)
CC([S-])CCC#N	S	1429.2
CC(S)C[CH-]C#N	C	1538.9